# Conformers of C1CN[C@@]23NCC[C@H]2CCN[C@H]3C1 (calculated, isolated molecules, atoms numbered as in the SMILES, hydrogens last, ±0.4 kJ/mol)

| conformer | shape | energy above the lowest (kJ/mol) |
| --- | --- | --- |
| 1 | N5 on C4 axial; C8 on C4 equatorial; N11 on C12 axial; N3 on C4 axial; N5 on C4 equatorial; C7 on C8 equatorial; C13 on C12 equatorial | 0.0 |
| 2 | differs in other angles | 19.6 |
| 3 | differs in other angles | 23.6 |
| 4 | differs in other angles | 28.9 |